**Torsional energies (calculated, gas phase, the rest relaxed at each angle, atoms numbered as in the SMILES, hydrogens last, ±0.1 kcal/mol)**

[SiH3]CO[SiH3]:

Si1-C2-O3-Si4 angle (degrees)  torsional energy (kcal/mol)
-150                           0.3
-120                           0.6
-90                            0.9
-60                            1.4
-30                            2.2
0                              3.4
30                             2.2
60                             1.4
90                             0.9
120                            0.6
150                            0.3
180                            0.0

C=Cc1ccc(N)cc1:

C1-C2-C3-C4 angle (degrees)  torsional energy (kcal/mol)
-150                         0.4
-120                         2.4
-90                          4.0
-60                          2.4
-30                          0.4
0                            0.0
30                           0.4
60                           2.4
90                           4.0
120                          2.4
150                          0.4
180                          0.0

O=C1C[C@@H](C2CCC2)N1:

C3-C4-C5-C6 angle (degrees)  torsional energy (kcal/mol)
-150                         2.5
-120                         5.8
-90                          2.6
-60                          0.6
-30                          3.6
0                            6.1
30                           3.0
60                           0.2
90                           2.7
120                          4.9
150                          2.0
180                          0.0

O=C/C=C/C(F)F:

O1-C2-C3-C4 angle (degrees)  torsional energy (kcal/mol)
-150                         1.3
-120                         4.6
-90                          6.5
-60                          4.3
-30                          2.0
0                            1.4
30                           2.0
60                           4.3
90                           6.5
120                          4.6
150                          1.3
180                          0.0